## Dissociation curves (calculated, isolated molecules, molecules kept rigid in the shapes that they have in contact, zero with the same shapes far apart, machine-learned potential, ±0.4 kJ/mol)

### CC#CC(C)=S and acetylene, C#C, S···H

distance (Å)  energy (kJ/mol)
2.45          -13
2.65          -16
2.85          -17
3.05          -16
3.25          -15
3.55          -13
3.85          -11
4.35          -8
4.85          -5
5.85          -2
6.85          -1
8.85          0

### acetone, CC(C)=O and uracil, O=c1cc[nH]c(=O)[nH]1, O···H

distance (Å)  energy (kJ/mol)
1.44          -17
1.64          -42
1.84          -48
2.04          -45
2.24          -39
2.54          -31
2.84          -23
3.34          -15
3.84          -10
4.84          -5
5.84          -3
7.84          -1

### Brc1ccn[nH]1 and acetonitrile, CC#N, H···N

distance (Å)  energy (kJ/mol)
1.60          -11
1.80          -26
2.00          -29
2.20          -27
2.40          -24
2.70          -18
3.00          -14
3.50          -9
4.00          -6
5.00          -3
6.00          -2
8.00          -1

### NC(=O)C1=CC1 and N-methylacetamide, CNC(C)=O, H···O

distance (Å)  energy (kJ/mol)
1.49          -20
1.69          -43
1.89          -48
2.09          -45
2.29          -40
2.59          -31
2.89          -24
3.39          -15
3.89          -10
4.89          -5
5.89          -3
7.89          -1